# Isomers of C8H14OS, computed (isolated molecules, 298.15 K, machine-learned potential, ±0.2 kcal/mol)

isomer,ΔH relative to the lowest isomer listed (kcal/mol)
C=C[C@H](S)OC/C=C\CC,1.1
C=C[C@H](S)OC/C=C/CC,0.0